Enthalpies of homolysis (calculated, gas phase, 298.15 K, machine-learned potential, ±0.5 kcal/mol)

C#Cc1oc(C(=O)O)cc1-c1ccccc1

| bond | radicals formed | enthalpy of homolysis (kcal/mol) |
| --- | --- | --- |
| C-C | [C]#C + O=C(O)c1cc(-c2ccccc2)[c]o1 | 146.6 |
| C-C | C#Cc1[c]cc(C(=O)O)o1 + [c]1ccccc1 | 126.7 |
| C-H | [C]#Cc1oc(C(=O)O)cc1-c1ccccc1 + [H] | 124.4 |
| C-H | C#Cc1oc(C(=O)O)[c]c1-c1ccccc1 + [H] | 120.8 |
| C-H | C#Cc1oc(C(=O)O)cc1-c1cc[c]cc1 + [H] | 113.0 |
| C-H | C#Cc1oc(C(=O)O)cc1-c1c[c]ccc1 + [H] | 112.8 |
| C-H | C#Cc1oc(C(=O)O)cc1-c1[c]cccc1 + [H] | 112.7 |
| C-C | C#Cc1o[c]cc1-c1ccccc1 + O=[C]O | 112.1 |
| O-H | C#Cc1oc(C([O])=O)cc1-c1ccccc1 + [H] | 110.6 |
| C-O | C#Cc1oc([C]=O)cc1-c1ccccc1 + [OH] | 108.8 |

C#Cc1oc(Cl)cc1OC(C)=O

| bond | radicals formed | enthalpy of homolysis (kcal/mol) |
| --- | --- | --- |
| C-C | [C]#C + CC(=O)Oc1[c]oc(Cl)c1 | 146.8 |
| C-H | [C]#Cc1oc(Cl)cc1OC(C)=O + [H] | 121.8 |
| C-H | C#Cc1oc(Cl)[c]c1OC(C)=O + [H] | 121.4 |
| C-O | C#Cc1[c]cc(Cl)o1 + CC([O])=O | 103.7 |
| C-Cl | C#Cc1o[c]cc1OC(C)=O + [Cl] | 100.7 |
| C-H | C#Cc1oc(Cl)cc1OC([CH2])=O + [H] | 98.2 |
| C-C | C#Cc1oc(Cl)cc1O[C]=O + [CH3] | 94.8 |
| C-O | C#Cc1oc(Cl)cc1[O] + C[C]=O | 67.6 |

C#Cc1oc(N)cc1C(C)=O

| bond | radicals formed | enthalpy of homolysis (kcal/mol) |
| --- | --- | --- |
| C-C | [C]#C + CC(=O)c1[c]oc(N)c1 | 147.4 |
| C-H | C#Cc1oc(N)[c]c1C(C)=O + [H] | 122.5 |
| C-H | [C]#Cc1oc(N)cc1C(C)=O + [H] | 117.8 |
| C-N | C#Cc1o[c]cc1C(C)=O + [NH2] | 112.8 |
| C-C | C#Cc1[c]cc(N)o1 + C[C]=O | 106.2 |
| C-H | C#Cc1oc(N)cc1C([CH2])=O + [H] | 96.3 |
| C-C | C#Cc1oc(N)cc1[C]=O + [CH3] | 86.3 |
| N-H | C#Cc1oc([NH])cc1C(C)=O + [H] | 80.8 |

C=Cc1cc(Br)oc1-c1ccccc1

| bond | radicals formed | enthalpy of homolysis (kcal/mol) |
| --- | --- | --- |
| C-C | C=Cc1[c]oc(Br)c1 + [c]1ccccc1 | 127.8 |
| C-C | [CH]=C + Brc1c[c]c(-c2ccccc2)o1 | 122.8 |
| C-H | C=Cc1[c]c(Br)oc1-c1ccccc1 + [H] | 120.8 |
| C-H | C=Cc1cc(Br)oc1-c1cc[c]cc1 + [H] | 113.0 |
| C-H | C=Cc1cc(Br)oc1-c1c[c]ccc1 + [H] | 112.7 |
| C-H | C=Cc1cc(Br)oc1-c1[c]cccc1 + [H] | 111.7 |
| C-H | [CH]=Cc1cc(Br)oc1-c1ccccc1 + [H] | 111.7 |
| C-H | C=[C]c1cc(Br)oc1-c1ccccc1 + [H] | 102.0 |
| C-Br | C=Cc1c[c]oc1-c1ccccc1 + [Br] | 86.1 |

C=Cc1cc(C#N)c(N(C)C)o1

| bond | radicals formed | enthalpy of homolysis (kcal/mol) |
| --- | --- | --- |
| C-C | C=Cc1c[c]c(N(C)C)o1 + [C]#N | 143.1 |
| C-C | [CH]=C + CN(C)c1o[c]cc1C#N | 128.1 |
| C-H | C=Cc1[c]c(C#N)c(N(C)C)o1 + [H] | 121.1 |
| C-H | [CH]=Cc1cc(C#N)c(N(C)C)o1 + [H] | 112.7 |
| C-N | C=Cc1cc(C#N)[c]o1 + C[N]C | 108.7 |
| C-H | C=[C]c1cc(C#N)c(N(C)C)o1 + [H] | 104.2 |
| C-H | [CH2]N(C)c1oc(C=C)cc1C#N + [H] | 91.5 |
| C-N | C=Cc1cc(C#N)c([N]C)o1 + [CH3] | 61.0 |

C=Cc1cc(C#N)oc1Cc1ccccc1

| bond | radicals formed | enthalpy of homolysis (kcal/mol) |
| --- | --- | --- |
| C-C | C=Cc1c[c]oc1Cc1ccccc1 + [C]#N | 138.8 |
| C-C | [CH]=C + N#Cc1c[c]c(Cc2ccccc2)o1 | 124.3 |
| C-H | C=Cc1[c]c(C#N)oc1Cc1ccccc1 + [H] | 120.6 |
| C-H | C=Cc1cc(C#N)oc1Cc1cc[c]cc1 + [H] | 113.0 |
| C-H | C=Cc1cc(C#N)oc1Cc1c[c]ccc1 + [H] | 112.7 |
| C-H | C=Cc1cc(C#N)oc1Cc1[c]cccc1 + [H] | 112.7 |
| C-H | [CH]=Cc1cc(C#N)oc1Cc1ccccc1 + [H] | 111.7 |
| C-H | C=[C]c1cc(C#N)oc1Cc1ccccc1 + [H] | 105.2 |
| C-C | C=Cc1[c]oc(C#N)c1 + [CH2]c1ccccc1 | 101.4 |
| C-C | [CH2]c1oc(C#N)cc1C=C + [c]1ccccc1 | 85.4 |
| C-H | C=Cc1cc(C#N)oc1[CH]c1ccccc1 + [H] | 77.0 |

C=Cc1cc(C(=O)OC)c(Cl)o1

| bond | radicals formed | enthalpy of homolysis (kcal/mol) |
| --- | --- | --- |
| C-C | [CH]=C + COC(=O)c1c[c]oc1Cl | 127.5 |
| C-H | C=Cc1[c]c(C(=O)OC)c(Cl)o1 + [H] | 121.2 |
| C-C | C=Cc1c[c]c(Cl)o1 + CO[C]=O | 114.9 |
| C-H | [CH]=Cc1cc(C(=O)OC)c(Cl)o1 + [H] | 113.1 |
| C-H | C=[C]c1cc(C(=O)OC)c(Cl)o1 + [H] | 105.3 |
| C-Cl | C=Cc1cc(C(=O)OC)[c]o1 + [Cl] | 100.7 |
| C-O | C=Cc1cc([C]=O)c(Cl)o1 + C[O] | 99.8 |
| C-H | [CH2]OC(=O)c1cc(C=C)oc1Cl + [H] | 99.3 |
| C-O | C=Cc1cc(C([O])=O)c(Cl)o1 + [CH3] | 88.2 |

C=Cc1cc(Cl)oc1S(C)(=O)=O

| bond | radicals formed | enthalpy of homolysis (kcal/mol) |
| --- | --- | --- |
| C-C | [CH]=C + CS(=O)(=O)c1[c]cc(Cl)o1 | 125.9 |
| C-H | C=Cc1[c]c(Cl)oc1S(C)(=O)=O + [H] | 121.1 |
| C-H | [CH]=Cc1cc(Cl)oc1S(C)(=O)=O + [H] | 111.3 |
| C-H | C=[C]c1cc(Cl)oc1S(C)(=O)=O + [H] | 106.0 |
| C-H | [CH2]S(=O)(=O)c1oc(Cl)cc1C=C + [H] | 103.8 |
| C-Cl | C=Cc1c[c]oc1S(C)(=O)=O + [Cl] | 100.9 |
| C-S | C=Cc1[c]oc(Cl)c1 + C[S](=O)=O | 86.7 |
| C-S | C=Cc1cc(Cl)oc1[S](=O)=O + [CH3] | 73.2 |